Electron affinities of radicals, computed (isolated molecules, 298.15 K, from a machine-learned potential, ±0.6 kcal/mol)

radical	anion	electron affinity (kcal/mol)
[CH2]C(=O)C1CC(=O)NC1=O	[CH2-]C(=O)C1CC(=O)NC1=O	56.6
CC(=O)[C]1CC(=O)NC1=O	CC(=O)[C-]1CC(=O)NC1=O	71.3
CC(=O)C1[CH]C(=O)NC1=O	CC(=O)C1[CH-]C(=O)NC1=O	59.3
CC(=O)C1CC(=O)[N]C1=O	CC(=O)C1CC(=O)[N-]C1=O	100.9
[CH2]C(=O)CC1C(=O)NC(=O)C1OC(F)(F)F	[CH2-]C(=O)CC1C(=O)NC(=O)C1OC(F)(F)F	61.5
CC(=O)[CH]C1C(=O)NC(=O)C1OC(F)(F)F	CC(=O)[CH-]C1C(=O)NC(=O)C1OC(F)(F)F	62.7
CC(=O)C[C]1C(=O)NC(=O)C1OC(F)(F)F	CC(=O)C[C-]1C(=O)NC(=O)C1OC(F)(F)F	65.4
CC(=O)CC1C(=O)[N]C(=O)C1OC(F)(F)F	CC(=O)CC1C(=O)[N-]C(=O)C1OC(F)(F)F	105.8
CC(=O)CC1[C](OC(F)(F)F)C(=O)NC1=O	CC(=O)CC1C(=O)NC(=O)[C-]1OC(F)(F)F	62.3
[CH2]C(=O)CC1C(=O)NC(=O)C1c1cccs1	[CH2-]C(=O)CC1C(=O)NC(=O)C1c1cccs1	57.6
CC(=O)[CH]C1C(=O)NC(=O)C1c1cccs1	CC(=O)[CH-]C1C(=O)NC(=O)C1c1cccs1	59.1
CC(=O)C[C]1C(=O)NC(=O)C1c1cccs1	CC(=O)C[C-]1C(=O)NC(=O)C1c1cccs1	59.8
CC(=O)CC1C(=O)[N]C(=O)C1c1cccs1	CC(=O)CC1C(=O)[N-]C(=O)C1c1cccs1	99.2
CC(=O)CC1[C](c2cccs2)C(=O)NC1=O	CC(=O)CC1C(=O)NC(=O)[C-]1c1cccs1	52.9